**Calculated conformers of C#C/C=C/C(=C)c1ccncc1 (isolated molecules, atoms numbered as in the SMILES, hydrogens last, ±0.1 kcal/mol)**

conformer: shape | ΔE (kcal/mol)
1: C3-C4-C5-C6 180°; C4-C5-C7-C8 89° | 0.00
2: C3-C4-C5-C6 37°; C4-C5-C7-C8 32° | 0.98